# Computed conformers of C=C[C@H](CC(=O)O)c1ccccc1 (isolated molecules, atoms numbered as in the SMILES, hydrogens last, ±0.4 kJ/mol)

{"conformer": "1", "shape": "C1-C2-C3-C4 4°; C2-C3-C4-C5 170°; C3-C4-C5-O6 -32°; C4-C5-O7-H20 178°; C2-C3-C8-C9 52°", "delta_e_kj_per_mol": 0.0}
{"conformer": "2", "shape": "C1-C2-C3-C4 7°; C2-C3-C4-C5 68°; C3-C4-C5-O6 38°; C4-C5-O7-H20 -178°; C2-C3-C8-C9 -133°", "delta_e_kj_per_mol": 1.6}
{"conformer": "3", "shape": "C1-C2-C3-C4 -114°; C2-C3-C4-C5 57°; C3-C4-C5-O6 -122°; C4-C5-O7-H20 -179°; C2-C3-C8-C9 -118°", "delta_e_kj_per_mol": 4.5}
{"conformer": "4", "shape": "C1-C2-C3-C4 -115°; C2-C3-C4-C5 -176°; C3-C4-C5-O6 128°; C4-C5-O7-H20 179°; C2-C3-C8-C9 -107°", "delta_e_kj_per_mol": 4.8}
{"conformer": "5", "shape": "C1-C2-C3-C4 -116°; C2-C3-C4-C5 -64°; C3-C4-C5-O6 20°; C4-C5-O7-H20 -178°; C2-C3-C8-C9 36°", "delta_e_kj_per_mol": 8.3}